**Acidities (calculated, isolated molecules, 298.15 K, ±2 kJ/mol)**

CS(=O)(=O)C1CCC1C(=O)O:

ion formed: atom, deprotonation enthalpy (kJ/mol)
- CS(=O)(=O)C1CCC1C(=O)[O-]: O, 1382.3
- [CH2-]S(=O)(=O)C1CCC1C(=O)O: C, 1465.5
- CS(=O)(=O)C1CC[C-]1C(=O)O: C, 1472.9
- CS(=O)(=O)[C-]1CCC1C(=O)O: C, 1491.9

O=S(=O)(c1cnc[nH]1)C1CCCCCC1:

- O=S(=O)(c1cnc[n-]1)C1CCCCCC1: N, 1377.3
- O=S(=O)(c1cnc[nH]1)[C-]1CCCCCC1: C, 1503.4

OB(O)CC(O)O:

- [O-]B(O)CC(O)O: O, 1447.4

O=C(O)CC(=O)Nc1ccccc1:

- O=C([O-])CC(=O)Nc1ccccc1: O, 1360.6
- O=C(O)CC(=O)[N-]c1ccccc1: N, 1381.7
- O=C(O)[CH-]C(=O)Nc1ccccc1: C, 1398.2

CS(=O)(=O)c1ccc2cc(S)oc2c1:

- CS(=O)(=O)c1ccc2cc([S-])oc2c1: S, 1327.8
- [CH2-]S(=O)(=O)c1ccc2cc(S)oc2c1: C, 1509.7

COC(=O)C(C)CCN:

- COC(=O)[C-](C)CCN: C, 1541.0
- COC(=O)C(C)CC[NH-]: N, 1639.7

CN(C)C(N)(O)CC(F)F:

- CN(C)C(N)([O-])CC(F)F: O, 1488.2
- CN(C)C([NH-])(O)CC(F)F: N, 1554.3

C=Cn1c(NC(=O)C2(C=O)CCNCS2)cc(OC(F)(F)F)c1Br:

- C=Cn1c([N-]C(=O)C2(C=O)CCNCS2)cc(OC(F)(F)F)c1Br: N, 1346.2

CC(C)C(N)C(=O)OCO:

- CC(C)[C-](N)C(=O)OCO: C, 1513.4
- CC(C)C([NH-])C(=O)OCO: N, 1593.2

O=C(O)c1cccc2ccc(CO)cc12:

- O=C([O-])c1cccc2ccc(CO)cc12: O, 1403.1
- O=C(O)c1cccc2ccc(C[O-])cc12: O, 1532.0